## Conformers, computed (gas phase, atoms numbered as in the SMILES, hydrogens last, ±0.4 kJ/mol)

### CCC(=O)c1cc(Cl)c(C(C)=O)c2cnnnc12

conformer  shape                                                   energy above the lowest (kJ/mol)
1          C1-C2-C3-O4 12°; C2-C3-C5-C6 149°; C7-C9-C10-C11 54°    0.0
2          C1-C2-C3-O4 12°; C2-C3-C5-C6 149°; C7-C9-C10-C11 -54°   0.4
3          C1-C2-C3-O4 124°; C2-C3-C5-C6 142°; C7-C9-C10-C11 54°   1.8
4          C1-C2-C3-O4 124°; C2-C3-C5-C6 142°; C7-C9-C10-C11 -54°  2.3
5          C1-C2-C3-O4 63°; C2-C3-C5-C6 -138°; C7-C9-C10-C11 54°   3.3

### CCC(=O)c1cc(F)ccc1C(=O)C(F)(F)F

conformer  shape                                                                           energy above the lowest (kJ/mol)
1          C1-C2-C3-O4 0°; C2-C3-C5-C6 8°; C10-C11-C12-O13 61°; C11-C12-C14-F15 -22°       0.0
2          C1-C2-C3-O4 102°; C2-C3-C5-C6 -14°; C10-C11-C12-O13 -60°; C11-C12-C14-F15 146°  3.6
3          C1-C2-C3-O4 26°; C2-C3-C5-C6 -105°; C10-C11-C12-O13 -174°; C11-C12-C14-F15 57°  3.9
4          C1-C2-C3-O4 95°; C2-C3-C5-C6 1°; C10-C11-C12-O13 65°; C11-C12-C14-F15 -24°      4.7